## Geometry and vibrations of CC(=O)NCOC(=O)COc1ccccc1, C11H13NO4 (calculated, gas phase, Å, at the energy minimum)

Frequencies (harmonic, cm-1): 20, 24, 45, 50, 66, 86, 96, 140, 182, 223, 256, 300, 343, 378, 417, 420, 482, 504, 515, 541, 582, 622, 624, 629, 678, 703, 747, 768, 801, 834, 844, 887, 903, 978, 992, 998, 1006, 1015, 1044, 1056, 1058, 1104, 1112, 1122, 1171, 1177, 1197, 1235, 1270, 1291, 1326, 1332, 1336, 1362, 1390, 1403, 1441, 1475, 1484, 1491, 1494, 1499, 1534, 1539, 1638, 1653, 1774, 1782, 3055, 3066, 3120, 3124, 3132, 3165, 3181, 3193, 3200, 3204, 3210, 3215, 3649
Zero-point energy: 610.1 kJ/mol
Entropy at 298.15 K (vibrations below 60 cm^-1 counted as 60): 524.8 J/(mol K)
Rotational constants (GHz): 0.623, 0.560, 0.375

29
C11H13NO4
C 0.923 2.484 -1.370
C 1.424 1.065 -1.439
O 1.210 0.337 -2.385
N 2.198 0.667 -0.373
C 2.613 -0.683 -0.251
O 1.582 -1.518 0.328
C 1.304 -1.247 1.601
O 1.915 -0.464 2.288
C 0.118 -2.052 2.104
O -0.847 -2.294 1.111
C -1.421 -1.191 0.537
C -1.345 0.092 1.070
C -1.973 1.144 0.402
C -2.662 0.926 -0.781
C -2.728 -0.365 -1.303
C -2.113 -1.420 -0.650
H 0.868 2.858 -0.349
H -0.060 2.523 -1.828
H 1.599 3.119 -1.940
H 2.207 1.228 0.460
H 2.771 -1.101 -1.237
H 3.500 -0.747 0.372
H -0.292 -1.536 2.971
H 0.476 -3.031 2.418
H -0.815 0.292 1.990
H -1.918 2.139 0.823
H -3.141 1.747 -1.294
H -3.252 -0.548 -2.230
H -2.142 -2.424 -1.047